Calculated positions (bohr), relaxed positions (bohr), forces (hartree/bohr, ±0.00018) and work on the way back, half of force times distance (hartree), a distorted molecule. Atoms in the order of the SMILES, hydrogens last

# C[Si](C)(C)C/C(C#N)=N\O

22
positions, relaxed positions, forces, work
C -0.455 -0.298 -3.523 -0.799 -0.183 -3.560 -0.1027 0.0559 -0.0209 0.0213
Si 0.461 -1.346 -0.335 0.476 -1.369 -0.504 -0.0076 0.0049 0.0023 -0.0003
C -0.153 -4.832 -0.110 -0.197 -4.803 -0.103 -0.0605 0.0739 0.1253 0.0028
C 3.833 -0.762 -0.233 3.935 -0.748 -0.289 0.0372 0.0081 -0.0512 0.0034
C -1.191 0.628 2.375 -1.174 0.337 2.198 -0.0737 -0.1452 -0.0618 0.0260
C -0.911 3.171 1.921 -0.868 3.126 2.067 0.1281 -0.0423 0.0945 0.0106
C 1.555 4.128 2.993 1.361 4.244 3.156 0.0552 0.0579 0.0272 0.0002
N 3.397 5.164 3.885 3.204 4.997 4.063 -0.0801 -0.0516 -0.0397 0.0085
N -2.322 4.672 1.064 -2.357 4.728 1.004 -0.0795 0.1267 -0.0721 0.0071
O -4.454 3.582 0.139 -4.446 3.510 -0.023 -0.0687 0.0522 -0.0410 0.0012
H -2.949 -0.385 -3.735 -2.820 -0.543 -3.717 0.0691 -0.0072 0.0094 0.0051
H 0.159 -1.316 -5.230 0.148 -1.104 -5.144 0.0048 0.0079 0.0099 0.0012
H -0.499 1.956 -3.758 -0.509 1.850 -3.746 0.0161 -0.0494 0.0014 0.0025
H 0.649 -5.753 -1.415 0.721 -5.902 -1.586 0.0632 -0.0703 -0.1051 0.0165
H 0.580 -5.529 1.729 0.497 -5.497 1.709 -0.0032 0.0025 -0.0092 0.0003
H -2.172 -5.233 -0.092 -2.219 -5.187 -0.198 -0.0009 0.0003 -0.0022 0.0001
H 4.541 -1.964 -1.985 4.934 -1.750 -1.789 -0.0059 0.0198 0.0383 0.0047
H 4.598 1.200 -0.611 4.366 1.258 -0.480 -0.0182 -0.0183 0.0005 0.0016
H 4.766 -1.267 1.465 4.707 -1.381 1.515 0.0111 -0.0153 0.0156 0.0009
H -0.590 -0.321 4.002 -0.373 -0.351 3.968 0.0181 0.0033 0.0306 0.0014
H -3.304 -0.498 2.025 -3.179 -0.130 2.148 0.0500 0.0484 0.0103 0.0127
H -5.535 5.139 -0.713 -5.408 4.896 -0.691 0.0484 -0.0621 0.0380 0.0110

Sum of the work: 0.1389 hartree. Energy above the relaxed shape: 0.1419 hartree